# Calculated enthalpies of homolysis (isolated molecules, 298.15 K, ±0.02 eV)

## CN(CC1CC1)C(=O)CCc1ccccc1

bond: radicals formed, enthalpy of homolysis (eV)
C-C: [CH2]C(=O)N(C)CC1CC1 + [CH2]c1ccccc1 (benzyl radical), 3.306
C-C: CN([C]=O)CC1CC1 + [CH2]Cc1ccccc1, 3.797
C-N: C[N]C(=O)CCc1ccccc1 + [CH2]C1CC1, 3.803
C-N: [CH3] (methyl radical) + O=C(CCc1ccccc1)[N]CC1CC1, 3.868
C-H: CN(CC1CC1)C(=O)C[CH]c1ccccc1 + [H] (hydrogen atom), 3.928
C-N: C[N]CC1CC1 + O=[C]CCc1ccccc1, 3.994
C-C: [CH2]N(C)C(=O)CCc1ccccc1 + [CH]1CC1, 4.016
C-H: [CH2]N(CC1CC1)C(=O)CCc1ccccc1 + [H] (hydrogen atom), 4.036
C-H: CN([CH]C1CC1)C(=O)CCc1ccccc1 + [H] (hydrogen atom), 4.054
C-H: CN(CC1CC1)C(=O)[CH]Cc1ccccc1 + [H] (hydrogen atom), 4.151
C-C: [CH2]CC(=O)N(C)CC1CC1 + [c]1ccccc1 (phenyl radical), 4.536
C-H: CN(C[C]1CC1)C(=O)CCc1ccccc1 + [H] (hydrogen atom), 4.646
C-H: CN(CC1[CH]C1)C(=O)CCc1ccccc1 + [H] (hydrogen atom), 4.727
C-H: CN(CC1CC1)C(=O)CCc1c[c]ccc1 + [H] (hydrogen atom), 4.874
C-H: CN(CC1CC1)C(=O)CCc1cc[c]cc1 + [H] (hydrogen atom), 4.890
C-H: CN(CC1CC1)C(=O)CCc1[c]cccc1 + [H] (hydrogen atom), 4.930

## CN(CC1CC1)C(=O)CCl

C-Cl: [CH2]C(=O)N(C)CC1CC1 + [Cl] (chlorine atom), 3.406
C-C: CN([C]=O)CC1CC1 + [CH2]Cl, 3.519
C-N: C[N]C(=O)CCl + [CH2]C1CC1, 3.799
C-N: [CH3] (methyl radical) + O=C(CCl)[N]CC1CC1, 3.860
C-N: C[N]CC1CC1 + O=[C]CCl, 3.936
C-C: [CH2]N(C)C(=O)CCl + [CH]1CC1, 3.980
C-H: CN([CH]C1CC1)C(=O)CCl + [H] (hydrogen atom), 4.030
C-H: CN(CC1CC1)C(=O)[CH]Cl + [H] (hydrogen atom), 4.077
C-H: [CH2]N(CC1CC1)C(=O)CCl + [H] (hydrogen atom), 4.084
C-H: CN(C[C]1CC1)C(=O)CCl + [H] (hydrogen atom), 4.612
C-H: CN(CC1[CH]C1)C(=O)CCl + [H] (hydrogen atom), 4.725

## CN(CC1CC1)C(=O)CO

C-C: CN([C]=O)CC1CC1 + [CH2]O, 3.682
C-H: CN(CC1CC1)C(=O)[CH]O + [H] (hydrogen atom), 3.693
C-N: C[N]C(=O)CO + [CH2]C1CC1, 3.866
C-N: [CH3] (methyl radical) + O=C(CO)[N]CC1CC1, 3.930
C-C: [CH2]N(C)C(=O)CO + [CH]1CC1, 3.978
C-H: CN([CH]C1CC1)C(=O)CO + [H] (hydrogen atom), 3.999
C-H: [CH2]N(CC1CC1)C(=O)CO + [H] (hydrogen atom), 4.014
C-O: [CH2]C(=O)N(C)CC1CC1 + [OH] (hydroxyl radical), 4.063
C-N: C[N]CC1CC1 + O=[C]CO, 4.096
C-H: CN(C[C]1CC1)C(=O)CO + [H] (hydrogen atom), 4.616
C-H: CN(CC1[CH]C1)C(=O)CO + [H] (hydrogen atom), 4.728
O-H: CN(CC1CC1)C(=O)C[O] + [H] (hydrogen atom), 4.762